## Conformers (computed, isolated molecules, atoms numbered as in the SMILES, hydrogens last, ±0.1 kcal/mol)

### COC(=O)/C=C\[C@H](N)C=O

conformer: shape | relative energy (kcal/mol)
1: C1-O2-C3-O4 0°; O2-C3-C5-C6 171°; C5-C6-C7-N8 -159°; C6-C7-N8-H17 104°; C6-C7-C9-O10 130°; hydrogen bond N8-H···O10 2.17 Å | 0.00
2: C1-O2-C3-O4 0°; O2-C3-C5-C6 167°; C5-C6-C7-N8 -150°; C6-C7-N8-H17 -86°; C6-C7-C9-O10 109° | 1.29
3: C1-O2-C3-O4 1°; O2-C3-C5-C6 171°; C5-C6-C7-N8 70°; C6-C7-N8-H17 -57°; C6-C7-C9-O10 -34°; hydrogen bond N8-H···O4 2.19 Å | 1.99
4: C1-O2-C3-O4 0°; O2-C3-C5-C6 -10°; C5-C6-C7-N8 -157°; C6-C7-N8-H17 -142°; C6-C7-C9-O10 133° | 2.24
5: C1-O2-C3-O4 1°; O2-C3-C5-C6 11°; C5-C6-C7-N8 -79°; C6-C7-N8-H17 67°; C6-C7-C9-O10 -7° | 3.34

### CO[C@H](C=O)/C=C/B(O)O

1: C1-O2-C3-C4 -160°; O2-C3-C4-O5 156°; O2-C3-C6-C7 11°; C6-C7-B8-O9 -178°; C7-B8-O9-H18 0° | 0.00
2: C1-O2-C3-C4 -172°; O2-C3-C4-O5 169°; O2-C3-C6-C7 -143°; C6-C7-B8-O9 -7°; C7-B8-O9-H18 179° | 0.65
3: C1-O2-C3-C4 -167°; O2-C3-C4-O5 -148°; O2-C3-C6-C7 -116°; C6-C7-B8-O9 19°; C7-B8-O9-H18 5° | 0.86